Calculated enthalpies of isomers (isolated molecules, 298.15 K, ±0.9 kJ/mol)

C10H17NO

| isomer | enthalpy above the lowest of these (kJ/mol) |
| --- | --- |
| O/N=C/[C@@H]1CCC[C@H]2CCC[C@@H]21 | 8.3 |
| O/N=C/[C@@H]1CCC[C@@H]2CCC[C@@H]21 | 5.2 |
| O/N=C\[C@@H]1CCC[C@@H]2CCC[C@H]21 | 2.7 |
| O/N=C/[C@@H]1CCC[C@@H]2CCC[C@H]21 | 0.0 |

C13H16

| isomer | enthalpy above the lowest of these (kJ/mol) |
| --- | --- |
| Cc1cccc(/C=C\CC2CC2)c1 | 8.5 |
| Cc1cccc(/C=C/CC2CC2)c1 | 0.0 |